Enthalpies of homolysis, computed (gas phase, 298.15 K, some bonds left out, ±0.5 kcal/mol)

**CC=CP(=O)(OC)OC**

bond	radicals formed	enthalpy of homolysis (kcal/mol)
C-H	[CH2]C=CP(=O)(OC)OC + hydrogen atom ([H])	87.7
C-O	CC=CP([O])(=O)OC + methyl radical ([CH3])	90.3
C-H	[CH2]OP(=O)(C=CC)OC + hydrogen atom ([H])	98.9
C-C	methyl radical ([CH3]) + [CH]=CP(=O)(OC)OC	102.3
C-P	[CH]=CC + CO[P](=O)OC	103.1
C-H	C[C]=CP(=O)(OC)OC + hydrogen atom ([H])	106.6
C-H	CC=[C]P(=O)(OC)OC + hydrogen atom ([H])	109.0
O-P	CC=C[P](=O)OC + methoxy radical (C[O])	109.4

**NCOC(=O)C(N)C=O**

bond	radicals formed	enthalpy of homolysis (kcal/mol)
C-C	N[CH]C(=O)OCN + formyl radical ([CH]=O)	61.8
C-C	NCO[C]=O + N[CH]C=O	65.9
C-H	NCOC(=O)[C](N)C=O + hydrogen atom ([H])	70.7
C-N	NCOC(=O)[CH]C=O + amino radical ([NH2])	80.9
C-H	NCOC(=O)C(N)[C]=O + hydrogen atom ([H])	90.4
C-N	amino radical ([NH2]) + [CH2]OC(=O)C(N)C=O	91.4
C-H	N[CH]OC(=O)C(N)C=O + hydrogen atom ([H])	97.3
C-O	NC[O] + NC([C]=O)C=O	99.9
N-H	[NH]C(C=O)C(=O)OCN + hydrogen atom ([H])	102.5
N-H	[NH]COC(=O)C(N)C=O + hydrogen atom ([H])	104.1

**CCCOC(=O)CCC**

bond	radicals formed	enthalpy of homolysis (kcal/mol)
C-C	[CH2]C(=O)OCCC + ethyl radical ([CH2]C)	85.8
C-C	ethyl radical ([CH2]C) + [CH2]OC(=O)CCC	89.1
C-O	[CH2]CC + CCCC([O])=O	89.6
C-C	[CH2]CC(=O)OCCC + methyl radical ([CH3])	89.7
C-C	methyl radical ([CH3]) + [CH2]COC(=O)CCC	90.8
C-C	CCCO[C]=O + [CH2]CC	93.4
C-H	CC[CH]C(=O)OCCC + hydrogen atom ([H])	94.2
C-H	CC[CH]OC(=O)CCC + hydrogen atom ([H])	98.2
C-H	C[CH]CC(=O)OCCC + hydrogen atom ([H])	99.2
C-H	C[CH]COC(=O)CCC + hydrogen atom ([H])	99.7
C-O	CCC[O] + CCC[C]=O	100.1
C-H	[CH2]CCC(=O)OCCC + hydrogen atom ([H])	101.7
C-H	[CH2]CCOC(=O)CCC + hydrogen atom ([H])	101.8

**O=C(O)C1COC(F)C1**

bond	radicals formed	enthalpy of homolysis (kcal/mol)
C-C	O=[C]O + FC1C[CH]CO1	89.9
C-H	O=C(O)[C]1COC(F)C1 + hydrogen atom ([H])	91.0
C-H	O=C(O)C1[CH]OC(F)C1 + hydrogen atom ([H])	95.9
C-H	O=C(O)C1[CH]C(F)OC1 + hydrogen atom ([H])	101.0
C-H	O=C(O)C1CO[C](F)C1 + hydrogen atom ([H])	101.0
C-O	O=[C]C1COC(F)C1 + hydroxyl radical ([OH])	109.8
O-H	[O]C(=O)C1COC(F)C1 + hydrogen atom ([H])	110.4
C-F	O=C(O)C1C[CH]OC1 + fluorine atom ([F])	117.7